**Conformers, calculated (isolated molecules, atoms numbered as in the SMILES, hydrogens last, machine-learned potential, ±0.1 kcal/mol)**

CC(=O)O[C@H]1CCCC[C@H]1C(C)=O

conformer	shape	energy above the lowest (kcal/mol)
1	C1-C2-O4-C5 -180°; C2-O4-C5-C6 86°; C9-C10-C11-C12 176°; O4 on C5 axial; C11 on C10 equatorial	0.00
2	C1-C2-O4-C5 174°; C2-O4-C5-C6 90°; C9-C10-C11-C12 -42°; O4 on C5 axial; C11 on C10 equatorial	1.00
3	C1-C2-O4-C5 -179°; C2-O4-C5-C6 155°; C9-C10-C11-C12 -127°; O4 on C5 equatorial; C11 on C10 axial	1.40
4	C1-C2-O4-C5 -178°; C2-O4-C5-C6 81°; C9-C10-C11-C12 -129°; O4 on C5 equatorial; C11 on C10 axial	1.55

CC(=O)O[C@H]1CCCC[C@H]1C(N)=O

conformer	shape	energy above the lowest (kcal/mol)
1	C1-C2-O4-C5 -174°; C2-O4-C5-C6 120°; C9-C10-C11-N12 154°; C10-C11-N12-H27 -178°; O4 on C5 axial; C11 on C10 equatorial; hydrogen bond N12-H···O3 2.08 Å	0.00
2	C1-C2-O4-C5 -180°; C2-O4-C5-C6 83°; C9-C10-C11-N12 165°; C10-C11-N12-H27 178°; O4 on C5 equatorial; C11 on C10 axial	0.68
3	C1-C2-O4-C5 179°; C2-O4-C5-C6 167°; C9-C10-C11-N12 -131°; C10-C11-N12-H27 179°; O4 on C5 equatorial; C11 on C10 axial	0.70
4	C1-C2-O4-C5 175°; C2-O4-C5-C6 83°; C9-C10-C11-N12 -4°; C10-C11-N12-H27 13°; O4 on C5 axial; C11 on C10 equatorial	1.19
5	C1-C2-O4-C5 -177°; C2-O4-C5-C6 81°; C9-C10-C11-N12 69°; C10-C11-N12-H27 15°; O4 on C5 axial; C11 on C10 equatorial	1.60

CC(=O)O[C@H]1CCCC[C@@H]1C(N)=O

conformer	shape	energy above the lowest (kcal/mol)
1	C1-C2-O4-C5 -176°; C2-O4-C5-C6 122°; C9-C10-C11-N12 -95°; C10-C11-N12-H27 -179°; O4 on C5 equatorial; C11 on C10 equatorial; hydrogen bond N12-H···O3 2.08 Å	0.00
2	C1-C2-O4-C5 178°; C2-O4-C5-C6 82°; C9-C10-C11-N12 116°; C10-C11-N12-H27 174°; O4 on C5 equatorial; C11 on C10 equatorial	0.59
3	C1-C2-O4-C5 178°; C2-O4-C5-C6 -71°; C9-C10-C11-N12 134°; C10-C11-N12-H27 7°; O4 on C5 equatorial; C11 on C10 equatorial	1.49
4	C1-C2-O4-C5 -180°; C2-O4-C5-C6 164°; C9-C10-C11-N12 160°; C10-C11-N12-H27 11°; hydrogen bond N12-H···O3 2.09 Å	2.88

CC(=O)O[C@H]1CCCC[C@H]1C1CC1

conformer	shape	energy above the lowest (kcal/mol)
1	C1-C2-O4-C5 177°; C2-O4-C5-C6 161°; C9-C10-C11-C12 -76°; O4 on C5 equatorial; C11 on C10 axial	0.00
2	C1-C2-O4-C5 176°; C2-O4-C5-C6 136°; C9-C10-C11-C12 35°; O4 on C5 axial; C11 on C10 equatorial	0.59
3	C1-C2-O4-C5 -179°; C2-O4-C5-C6 82°; C9-C10-C11-C12 -1°; O4 on C5 equatorial; C11 on C10 axial	3.21
4	C1-C2-O4-C5 180°; C2-O4-C5-C6 154°; C9-C10-C11-C12 -157°; O4 on C5 equatorial; C11 on C10 axial	3.74

CC(=O)O[C@H]1CCCC[C@H]1CO

conformer	shape	energy above the lowest (kcal/mol)
1	C1-C2-O4-C5 179°; C2-O4-C5-C6 83°; C9-C10-C11-O12 -161°; C10-C11-O12-H28 -52°; O4 on C5 equatorial; C11 on C10 axial	0.00
2	C1-C2-O4-C5 -180°; C2-O4-C5-C6 156°; C9-C10-C11-O12 -60°; C10-C11-O12-H28 -64°; O4 on C5 equatorial; C11 on C10 axial	1.15
3	C1-C2-O4-C5 173°; C2-O4-C5-C6 163°; C9-C10-C11-O12 -152°; C10-C11-O12-H28 -180°; O4 on C5 equatorial; C11 on C10 axial	2.01
4	C1-C2-O4-C5 176°; C2-O4-C5-C6 -50°; C9-C10-C11-O12 65°; C10-C11-O12-H28 83°; O4 on C5 equatorial; C11 on C10 axial; hydrogen bond O12-H···O3 1.93 Å	2.98

CC(=O)O[C@H]1CCCC[C@H]1F

conformer	shape	energy above the lowest (kcal/mol)
1	C1-C2-O4-C5 180°; C2-O4-C5-C6 159°; O4 on C5 equatorial; F11 on C10 axial	0.00
2	C1-C2-O4-C5 178°; C2-O4-C5-C6 86°; O4 on C5 axial; F11 on C10 equatorial	0.57
3	C1-C2-O4-C5 179°; C2-O4-C5-C6 159°	5.48
4	C1-C2-O4-C5 -180°; C2-O4-C5-C6 -44°; O4 on C5 equatorial; F11 on C10 axial	6.11